Heats of reaction (computed, gas phase, 298.15 K, ±3 kJ/mol):

reaction: type, ΔH (kJ/mol), Gibbs energy of reaction (kJ/mol), log10 K
- C=Cc1nocc1CC -> C#Cc1nocc1CC + [H][H]: reverse of the hydrogenation of the C#C bond to C=C, 181, 143, -25.0
- C#Cc1nocc1C + CC -> C#Cc1nocc1CC + C: reverse of the exchange of groups with methane, -11, -6, 1.1
- COCCNCc1ccc(F)cc1 + O=CO -> COCCN(C=O)Cc1ccc(F)cc1 + O: reverse of the hydrolysis of the C(=O)-N bond, -36, -30, 5.2
- COCCN(C)C=O + Cc1ccc(F)cc1 -> COCCN(C=O)Cc1ccc(F)cc1 + C: reverse of the exchange of groups with methane, -18, -3, 0.6